**Reaction energies (computed, isolated molecules, 298.15 K, ±0.03 eV)**

{"reaction": "O=C(CO)CCl + chlorine (ClCl) = O=C(CO)C(Cl)Cl + hydrogen chloride (Cl)", "type": "chlorination of a saturated carbon", "reaction_enthalpy_ev": -1.036}
{"reaction": "O=C(CO)CCl + chlorine (ClCl) = O=C(CCl)C(O)Cl + hydrogen chloride (Cl)", "type": "chlorination of a saturated carbon", "reaction_enthalpy_ev": -1.334}
{"reaction": "O=C(CO)COc1ccccc1 + methylamine (CN) = CN=C(CO)COc1ccccc1 + water (O)", "type": "imine formation with methylamine", "reaction_enthalpy_ev": -0.059}
{"reaction": "O=C(CO)COc1ccccc1 + hydrogen ([H][H]) = OCC(O)COc1ccccc1", "type": "hydrogenation of the C=O bond", "reaction_enthalpy_ev": -0.759}